Proton affinities (computed, gas phase, 298.15 K, from a machine-learned potential, ±0.02 eV)

CC(=O)C1CSC(F)OC1(O)NO

| ion formed | atom | proton affinity (eV) |
| --- | --- | --- |
| CC(=O)C1CSC(F)OC1(O)[NH2+]O | N | 9.336 |
| CC(=[OH+])C1CSC(F)OC1(O)NO | O | 8.696 |

Oc1ccccc1Cc1ccccc1

| ion formed | atom | proton affinity (eV) |
| --- | --- | --- |
| [OH2+]c1ccccc1Cc1ccccc1 | O | 8.301 |

C=NOC(=O)CB(O)O

| ion formed | atom | proton affinity (eV) |
| --- | --- | --- |
| C=NOC(=[OH+])CB(O)O | O | 8.896 |
| C=[NH+]OC(=O)CB(O)O | N | 8.844 |

N#Cc1ccc(C2OC2c2ccco2)cc1

| ion formed | atom | proton affinity (eV) |
| --- | --- | --- |
| [NH+]#Cc1ccc(C2OC2c2ccco2)cc1 | N | 8.512 |

CC(C)(C)C(N)C(=O)OCC(F)(F)F

| ion formed | atom | proton affinity (eV) |
| --- | --- | --- |
| CC(C)(C)C([NH3+])C(=O)OCC(F)(F)F | N | 9.473 |

N#CNC(=O)NB(O)O

| ion formed | atom | proton affinity (eV) |
| --- | --- | --- |
| N#CNC(=[OH+])NB(O)O | O | 8.549 |
| [NH+]#CNC(=O)NB(O)O | N | 8.377 |
| N#CNC(=O)NB(O)[OH2+] | O | 7.380 |

CC(C)(C)C=CO

| ion formed | atom | proton affinity (eV) |
| --- | --- | --- |
| CC(C)(C)C=C[OH2+] | O | 7.827 |

CSc1cc2cccc(CO)c2[nH]1

| ion formed | atom | proton affinity (eV) |
| --- | --- | --- |
| C[SH+]c1cc2cccc(CO)c2[nH]1 | S | 8.716 |

Cc1nnncc1C=O

| ion formed | atom | proton affinity (eV) |
| --- | --- | --- |
| Cc1n[nH+]ncc1C=O | N | 9.039 |
| Cc1[nH+]nncc1C=O | N | 8.975 |
| Cc1nn[nH+]cc1C=O | N | 8.939 |
| Cc1nnncc1C=[OH+] | O | 7.711 |

CCC(=O)Nc1ccccc1

| ion formed | atom | proton affinity (eV) |
| --- | --- | --- |
| CCC(=[OH+])Nc1ccccc1 | O | 9.349 |

N#Cc1cncc(CO)c1

| ion formed | atom | proton affinity (eV) |
| --- | --- | --- |
| N#Cc1c[nH+]cc(CO)c1 | N | 9.302 |
| [NH+]#Cc1cncc(CO)c1 | N | 8.356 |
| N#Cc1cncc(C[OH2+])c1 | O | 7.687 |